Bonds broken and formed (calculated, isolated molecules, 298.15 K, bond dissociation enthalpies in kcal/mol, from a machine-learned potential, ±0.6 kcal/mol)

CC(=O)c1ccc2ccc([N+](=O)[O-])nc2c1 + Cl -> O=[N+]([O-])c1ccc2ccc(Cl)cc2n1 + CC=O
Broken: C-C in CC(=O)c1ccc2ccc([N+](=O)[O-])nc2c1 98.1, Cl-H in Cl 103.0
Formed: C-Cl in O=[N+]([O-])c1ccc2ccc(Cl)cc2n1 96.5, C-H in CC=O 89.1
ΔH = 201.1 - 185.6 = 15.5 kcal/mol

C=CCc1ccc(Cl)cc1 + ClCl -> ClCc1ccc(Cl)cc1 + C=CCl
Broken: C-C in C=CCc1ccc(Cl)cc1 88.1, Cl-Cl in ClCl 57.8
Formed: C-Cl in ClCc1ccc(Cl)cc1 71.1, C-Cl in C=CCl 94.6
ΔH = 145.9 - 165.7 = -19.8 kcal/mol